# Conformers, computed (isolated molecules, atoms numbered as in the SMILES, hydrogens last, ±0.1 kcal/mol)

## CC#C/C=C/C=C\C=C\C(C)(C)C

{"conformer": "1", "shape": "C4-C5-C6-C7 -180°; C6-C7-C8-C9 180°; C8-C9-C10-C11 -121°", "delta_e_kcal_per_mol": 0.00}
{"conformer": "2", "shape": "C4-C5-C6-C7 -174°; C6-C7-C8-C9 42°; C8-C9-C10-C11 0°", "delta_e_kcal_per_mol": 3.08}
{"conformer": "3", "shape": "C4-C5-C6-C7 -176°; C6-C7-C8-C9 44°; C8-C9-C10-C11 2°", "delta_e_kcal_per_mol": 3.09}
{"conformer": "4", "shape": "C4-C5-C6-C7 -39°; C6-C7-C8-C9 175°; C8-C9-C10-C11 122°", "delta_e_kcal_per_mol": 3.44}
{"conformer": "5", "shape": "C4-C5-C6-C7 39°; C6-C7-C8-C9 -174°; C8-C9-C10-C11 121°", "delta_e_kcal_per_mol": 3.44}

## CC#C/C=C/C=C/C=C/C(C)=O

{"conformer": "1", "shape": "C4-C5-C6-C7 180°; C6-C7-C8-C9 180°; C8-C9-C10-C11 0°", "delta_e_kcal_per_mol": 0.00}
{"conformer": "2", "shape": "C4-C5-C6-C7 -180°; C6-C7-C8-C9 180°; C8-C9-C10-C11 180°", "delta_e_kcal_per_mol": 0.25}
{"conformer": "3", "shape": "C4-C5-C6-C7 180°; C6-C7-C8-C9 -20°; C8-C9-C10-C11 0°", "delta_e_kcal_per_mol": 3.16}
{"conformer": "4", "shape": "C4-C5-C6-C7 -180°; C6-C7-C8-C9 19°; C8-C9-C10-C11 -179°", "delta_e_kcal_per_mol": 3.53}
{"conformer": "5", "shape": "C4-C5-C6-C7 19°; C6-C7-C8-C9 180°; C8-C9-C10-C11 179°", "delta_e_kcal_per_mol": 3.59}

## CC#C/C=C/C=C/C=C\C(C)=O

{"conformer": "1", "shape": "C4-C5-C6-C7 -180°; C6-C7-C8-C9 180°; C8-C9-C10-C11 179°", "delta_e_kcal_per_mol": 0.00}
{"conformer": "2", "shape": "C4-C5-C6-C7 -180°; C6-C7-C8-C9 -180°; C8-C9-C10-C11 -1°", "delta_e_kcal_per_mol": 2.07}
{"conformer": "3", "shape": "C4-C5-C6-C7 12°; C6-C7-C8-C9 180°; C8-C9-C10-C11 177°", "delta_e_kcal_per_mol": 3.14}
{"conformer": "4", "shape": "C4-C5-C6-C7 22°; C6-C7-C8-C9 178°; C8-C9-C10-C11 1°", "delta_e_kcal_per_mol": 5.36}
{"conformer": "5", "shape": "C4-C5-C6-C7 179°; C6-C7-C8-C9 39°; C8-C9-C10-C11 40°", "delta_e_kcal_per_mol": 6.00}